Conformers (computed, gas phase, atoms numbered as in the SMILES, hydrogens last, from a machine-learned potential, ±0.1 kcal/mol)

**NC(=S)Cc1ccc([N+](=O)[O-])cc1**

| conformer | shape | ΔE (kcal/mol) |
| --- | --- | --- |
| 1 | H14-N1-C2-S3 -3°; N1-C2-C4-C5 -40°; C2-C4-C5-C6 -74°; C7-C8-N9-O10 179° | 0.00 |
| 2 | H14-N1-C2-S3 -4°; N1-C2-C4-C5 -65°; C2-C4-C5-C6 -67°; C7-C8-N9-O10 179° | 0.11 |

**NCC(=S)C(N)=O**

| conformer | shape | ΔE (kcal/mol) |
| --- | --- | --- |
| 1 | H8-N1-C2-C3 58°; N1-C2-C3-S4 -1°; C2-C3-C5-N6 -179°; C3-C5-N6-H12 -180° | 0.00 |
| 2 | H8-N1-C2-C3 -48°; N1-C2-C3-S4 13°; C2-C3-C5-N6 -179°; C3-C5-N6-H12 180° | 0.87 |
| 3 | H8-N1-C2-C3 -78°; N1-C2-C3-S4 -123°; C2-C3-C5-N6 -167°; C3-C5-N6-H12 -6° | 1.40 |

**NCC(=S)C=O**

| conformer | shape | ΔE (kcal/mol) |
| --- | --- | --- |
| 1 | H7-N1-C2-C3 55°; N1-C2-C3-S4 -2°; C2-C3-C5-O6 -2° | 0.00 |
| 2 | H7-N1-C2-C3 163°; N1-C2-C3-S4 -124°; C2-C3-C5-O6 10° | 1.68 |
| 3 | H7-N1-C2-C3 80°; N1-C2-C3-S4 -100°; C2-C3-C5-O6 18° | 2.43 |